**Bond strengths (computed, gas phase, 298.15 K, machine-learned potential, ±0.5 kcal/mol)**

**CC(CN(C)C)CN(C)C**

| bond | radicals formed | bond dissociation enthalpy (kcal/mol) |
| --- | --- | --- |
| C-H | [CH2]C(CN(C)C)CN(C)C + hydrogen atom, [H] | 101.7 |
| C-H | C[C](CN(C)C)CN(C)C + hydrogen atom, [H] | 95.8 |
| C-H | [CH2]N(C)CC(C)CN(C)C + hydrogen atom, [H] | 92.5 |
| C-H | CC([CH]N(C)C)CN(C)C + hydrogen atom, [H] | 92.5 |
| C-C | methyl radical, [CH3] + CN(C)C[CH]CN(C)C | 88.0 |
| C-C | C[CH]CN(C)C + [CH2]N(C)C | 79.3 |
| C-N | [CH2]C(C)CN(C)C + C[N]C | 79.1 |
| C-N | C[N]CC(C)CN(C)C + methyl radical, [CH3] | 77.1 |

**OCC1CC(F)CO1**

| bond | radicals formed | bond dissociation enthalpy (kcal/mol) |
| --- | --- | --- |
| C-F | OCC1C[CH]CO1 + fluorine atom, [F] | 113.2 |
| O-H | [O]CC1CC(F)CO1 + hydrogen atom, [H] | 107.3 |
| C-H | OCC1C[C](F)CO1 + hydrogen atom, [H] | 101.3 |
| C-H | OCC1[CH]C(F)CO1 + hydrogen atom, [H] | 100.7 |
| C-O | hydroxyl radical, [OH] + [CH2]C1CC(F)CO1 | 96.7 |
| C-H | O[CH]C1CC(F)CO1 + hydrogen atom, [H] | 95.6 |
| C-H | OC[C]1CC(F)CO1 + hydrogen atom, [H] | 94.8 |
| C-H | OCC1CC(F)[CH]O1 + hydrogen atom, [H] | 92.8 |
| C-C | [CH2]O + FC1C[CH]OC1 | 85.5 |

**COc1cccc2cc(C(F)(F)F)[nH]c12**

| bond | radicals formed | bond dissociation enthalpy (kcal/mol) |
| --- | --- | --- |
| C-H | COc1cccc2[c]c(C(F)(F)F)[nH]c12 + hydrogen atom, [H] | 121.0 |
| C-F | COc1cccc2cc([C](F)F)[nH]c12 + fluorine atom, [F] | 118.7 |
| C-C | COc1cccc2c[c][nH]c12 + F[C](F)F | 116.3 |
| C-H | COc1cc[c]c2cc(C(F)(F)F)[nH]c12 + hydrogen atom, [H] | 114.3 |
| C-H | COc1[c]ccc2cc(C(F)(F)F)[nH]c12 + hydrogen atom, [H] | 113.4 |
| C-H | COc1c[c]cc2cc(C(F)(F)F)[nH]c12 + hydrogen atom, [H] | 113.0 |
| C-O | methoxy radical, C[O] + FC(F)(F)c1cc2ccc[c]c2[nH]1 | 103.3 |
| C-H | [CH2]Oc1cccc2cc(C(F)(F)F)[nH]c12 + hydrogen atom, [H] | 98.3 |
| N-H | COc1cccc2c1[N]C(C(F)(F)F)=C2 + hydrogen atom, [H] | 94.1 |
| C-O | methyl radical, [CH3] + [O]c1cccc2cc(C(F)(F)F)[nH]c12 | 59.2 |

**N#CN1CC(N)CC1=O**

| bond | radicals formed | bond dissociation enthalpy (kcal/mol) |
| --- | --- | --- |
| C-N | [C]#N + NC1C[N]C(=O)C1 | 116.5 |
| N-H | N#CN1CC([NH])CC1=O + hydrogen atom, [H] | 101.6 |
| C-H | N#CN1[CH]C(N)CC1=O + hydrogen atom, [H] | 96.1 |
| C-H | N#CN1CC(N)[CH]C1=O + hydrogen atom, [H] | 95.9 |
| C-H | N#CN1C[C](N)CC1=O + hydrogen atom, [H] | 91.4 |
| C-N | N#CN1C[CH]CC1=O + amino radical, [NH2] | 85.3 |

**C=COC(C=C[Si](C)(C)C)C(C)C**

| bond | radicals formed | bond dissociation enthalpy (kcal/mol) |
| --- | --- | --- |
| C-H | [CH]=COC(C=C[Si](C)(C)C)C(C)C + hydrogen atom, [H] | 113.0 |
| C-H | C=[C]OC(C=C[Si](C)(C)C)C(C)C + hydrogen atom, [H] | 109.0 |
| C-H | C=COC([C]=C[Si](C)(C)C)C(C)C + hydrogen atom, [H] | 106.0 |
| C-Si | [CH]=CC(OC=C)C(C)C + C[Si](C)C | 102.6 |
| C-H | C=COC(C=[C][Si](C)(C)C)C(C)C + hydrogen atom, [H] | 101.9 |
| C-H | [CH2]C(C)C(C=C[Si](C)(C)C)OC=C + hydrogen atom, [H] | 101.9 |
| C-H | [CH2][Si](C)(C)C=CC(OC=C)C(C)C + hydrogen atom, [H] | 101.5 |
| C-O | vinyl radical, [CH]=C + CC(C)C([O])C=C[Si](C)(C)C | 100.9 |
| C-H | C=COC(C=C[Si](C)(C)C)[C](C)C + hydrogen atom, [H] | 97.8 |
| C-C | C=CO[CH]C(C)C + [CH]=C[Si](C)(C)C | 95.6 |
| C-Si | C=COC(C=C[Si](C)C)C(C)C + methyl radical, [CH3] | 91.3 |
| C-C | C=COC([CH]C)C=C[Si](C)(C)C + methyl radical, [CH3] | 89.2 |
| C-H | C=CO[C](C=C[Si](C)(C)C)C(C)C + hydrogen atom, [H] | 83.3 |
| C-C | C=CO[CH]C=C[Si](C)(C)C + isopropyl radical, C[CH]C | 71.8 |
| C-O | C=C[O] + CC(C)[CH]C=C[Si](C)(C)C | 52.7 |

**N#CCNC(=O)CC#N**

| bond | radicals formed | bond dissociation enthalpy (kcal/mol) |
| --- | --- | --- |
| C-C | [CH2]C(=O)NCC#N + [C]#N | 115.4 |
| N-H | N#CC[N]C(=O)CC#N + hydrogen atom, [H] | 111.6 |
| C-C | [C]#N + [CH2]NC(=O)CC#N | 109.1 |
| C-N | N#CC[NH] + N#CC[C]=O | 99.5 |
| C-H | N#C[CH]C(=O)NCC#N + hydrogen atom, [H] | 91.8 |
| C-N | [CH2]C#N + N#CCC([NH])=O | 87.4 |
| C-H | N#C[CH]NC(=O)CC#N + hydrogen atom, [H] | 85.7 |
| C-C | N#CCN[C]=O + [CH2]C#N | 80.6 |

**CC(=O)NC(O)C=CC(=O)c1ccc(Cl)cc1**

| bond | radicals formed | bond dissociation enthalpy (kcal/mol) |
| --- | --- | --- |
| C-H | CC(=O)NC(O)C=CC(=O)c1c[c]c(Cl)cc1 + hydrogen atom, [H] | 114.4 |
| C-H | CC(=O)NC(O)C=CC(=O)c1[c]cc(Cl)cc1 + hydrogen atom, [H] | 111.6 |
| C-H | CC(=O)NC(O)[C]=CC(=O)c1ccc(Cl)cc1 + hydrogen atom, [H] | 110.4 |
| O-H | CC(=O)NC([O])C=CC(=O)c1ccc(Cl)cc1 + hydrogen atom, [H] | 110.1 |
| N-H | CC(=O)[N]C(O)C=CC(=O)c1ccc(Cl)cc1 + hydrogen atom, [H] | 109.5 |
| C-H | CC(=O)NC(O)C=[C]C(=O)c1ccc(Cl)cc1 + hydrogen atom, [H] | 106.2 |
| C-C | CC(=O)NC(O)C=C[C]=O + Clc1cc[c]cc1 | 98.6 |
| C-H | [CH2]C(=O)NC(O)C=CC(=O)c1ccc(Cl)cc1 + hydrogen atom, [H] | 98.3 |
| C-N | acetyl radical, C[C]=O + [NH]C(O)C=CC(=O)c1ccc(Cl)cc1 | 98.0 |
| C-C | [CH]=CC(O)NC(C)=O + O=[C]c1ccc(Cl)cc1 | 97.5 |
| C-Cl | CC(=O)NC(O)C=CC(=O)c1cc[c]cc1 + chlorine atom, [Cl] | 96.9 |
| C-C | CC(=O)N[CH]O + [CH]=CC(=O)c1ccc(Cl)cc1 | 96.7 |
| C-C | methyl radical, [CH3] + O=[C]NC(O)C=CC(=O)c1ccc(Cl)cc1 | 90.3 |
| C-O | CC(=O)N[CH]C=CC(=O)c1ccc(Cl)cc1 + hydroxyl radical, [OH] | 71.8 |
| C-N | CC([NH])=O + O=C(C=C[CH]O)c1ccc(Cl)cc1 | 69.5 |
| C-H | CC(=O)N[C](O)C=CC(=O)c1ccc(Cl)cc1 + hydrogen atom, [H] | 63.4 |